Calculated bond strengths of COC1CCN1 (gas phase, 298.15 K, ±0.4 kcal/mol)

bond: radicals formed; bond dissociation enthalpy (kcal/mol)
C-O: methyl radical, [CH3] + [O]C1CCN1; 82.0
C-O: methoxy radical, C[O] + [CH]1CCN1; 88.6
C-H: CO[C]1CCN1 + hydrogen atom, [H]; 93.7
C-H: COC1C[CH]N1 + hydrogen atom, [H]; 94.8
N-H: COC1CC[N]1 + hydrogen atom, [H]; 96.0
C-H: [CH2]OC1CCN1 + hydrogen atom, [H]; 96.0
C-H: COC1[CH]CN1 + hydrogen atom, [H]; 101.8